Geometry (calculated, gas phase, Å, at the energy minimum):

**C1CC[C@H](/N=N/[C@@H]2CCCC[C@H]3CCO[C@H]32)SC1, C14H24N2OS**

Rotational constants (GHz): 0.706, 0.213, 0.184

42
C1CC[C@H](/N=N/[C@@H]2CCCC[C@H]3CCO[C@H]32)SC1 C14H24N2OS
C -4.2632 -1.4626 0.8096
C -3.1246 -2.4742 0.7389
C -2.7675 -2.8557 -0.6938
C -2.2878 -1.6664 -1.5270
N -0.9231 -1.3362 -1.0708
N -0.7985 -0.2302 -0.5355
C 0.5746 0.0245 -0.0704
C 0.5469 0.1166 1.4552
C 1.8797 -0.2823 2.0851
C 3.0286 0.6992 1.8790
C 3.3164 1.0912 0.4304
C 2.2537 2.0174 -0.1616
C 2.7366 2.7733 -1.4023
C 2.4866 1.7738 -2.5238
O 1.3863 0.9725 -2.0957
C 1.0358 1.3021 -0.7505
S -3.4984 -0.3302 -1.6096
C -3.9025 -0.1441 0.1439
H -4.5190 -1.2699 1.8540
H -5.1507 -1.8787 0.3271
H -2.2426 -2.0631 1.2386
H -3.4012 -3.3764 1.2856
H -1.9758 -3.6068 -0.6945
H -3.6393 -3.2853 -1.1891
H -2.1603 -1.9854 -2.5621
H 1.2134 -0.8035 -0.3869
H 0.2477 1.1196 1.7722
H -0.2250 -0.5658 1.8176
H 1.7334 -0.4186 3.1585
H 2.1650 -1.2595 1.6857
H 3.9297 0.2642 2.3157
H 2.8243 1.6139 2.4443
H 3.4356 0.1993 -0.1919
H 4.2747 1.6151 0.4053
H 1.9375 2.7206 0.6116
H 3.7795 3.0781 -1.3333
H 2.1267 3.6643 -1.5530
H 3.3512 1.1257 -2.6855
H 2.2315 2.2522 -3.4687
H 0.1865 1.9968 -0.7612
H -3.0574 0.3276 0.6446
H -4.7450 0.5464 0.1644

**C1CCC(/N=N/[C@H]2CCCN2)CC1, C10H19N3**

Rotational constants (GHz): 1.912, 0.379, 0.358

32
C1CCC(/N=N/[C@H]2CCCN2)CC1 C10H19N3
C 2.6636 2.0972 1.5859
C 1.2876 2.5670 2.0458
C 0.2371 1.4835 1.8240
C 0.2011 1.0566 0.3630
N -0.7356 -0.0628 0.2224
N -1.5833 0.1171 -0.6589
C -2.5218 -1.0302 -0.8296
C -2.3352 -1.5628 -2.2443
C -1.1274 -2.4832 -2.0669
C -1.3377 -3.0783 -0.6685
N -2.3054 -2.1839 0.0008
C 1.5737 0.5815 -0.1007
C 2.6285 1.6599 0.1252
H 3.4009 2.8885 1.7261
H 2.9796 1.2530 2.2058
H 1.3130 2.8492 3.0988
H 1.0070 3.4629 1.4842
H -0.7507 1.8328 2.1284
H 0.4734 0.6071 2.4338
H -0.1366 1.8854 -0.2672
H -3.5077 -0.5921 -0.6681
H -3.2205 -2.1297 -2.5291
H -2.1772 -0.7630 -2.9637
H -0.2121 -1.8915 -2.0898
H -1.0549 -3.2438 -2.8409
H -0.3998 -3.1362 -0.1153
H -1.7580 -4.0828 -0.7276
H -1.9669 -1.9021 0.9101
H 1.5226 0.3036 -1.1549
H 1.8363 -0.3194 0.4613
H 2.4003 2.5254 -0.5036
H 3.6062 1.2911 -0.1867

**C1CCC(N[C@]23CCCC[C@H]2SCCC3)C1, C14H25NS**

Rotational constants (GHz): 0.733, 0.372, 0.309

41
C1CCC(N[C@]23CCCC[C@H]2SCCC3)C1 C14H25NS
C 0.0304 2.7237 -2.5414
C -1.0098 1.5996 -2.7607
C -0.2326 0.2993 -2.5349
C 0.8273 0.6730 -1.4983
N 0.2823 0.9390 -0.1655
C -0.2652 -0.1282 0.6996
C -0.0614 0.3348 2.1488
C 1.3989 0.3605 2.5967
C 2.0643 -0.9918 2.3757
C 1.9192 -1.4268 0.9211
C 0.4565 -1.4760 0.4705
S -0.3117 -2.8832 1.3375
C -2.0079 -2.6892 0.7613
C -2.5517 -1.3170 1.1155
C -1.7750 -0.2115 0.4098
C 1.3096 2.0127 -2.0589
H 0.2173 3.2875 -3.4541
H -0.3231 3.4271 -1.7912
H -1.4596 1.6359 -3.7513
H -1.8120 1.6860 -2.0302
H -0.8571 -0.5465 -2.2581
H 0.2971 0.0173 -3.4483
H 1.6385 -0.0644 -1.4928
H 0.9855 1.4485 0.3499
H -0.5106 1.3263 2.2464
H -0.6093 -0.3380 2.8086
H 1.4453 0.6404 3.6500
H 1.9595 1.1297 2.0559
H 1.6002 -1.7334 3.0285
H 3.1212 -0.9451 2.6418
H 2.3738 -2.4070 0.7653
H 2.4576 -0.7211 0.2844
H 0.4154 -1.7175 -0.5940
H -2.5745 -3.4844 1.2442
H -2.0470 -2.8554 -0.3179
H -3.5996 -1.2542 0.8113
H -2.5252 -1.1911 2.1988
H -2.1948 0.7647 0.6605
H -1.9186 -0.3367 -0.6633
H 1.8673 2.5940 -1.3231
H 1.9794 1.8183 -2.8980

**C1CC[C@H](N[C@H]2CC[C@@H]3OCOC[C@H]3S2)SC1, C12H21NO2S2**

Rotational constants (GHz): 0.814, 0.192, 0.185

38
C1CC[C@H](N[C@H]2CC[C@@H]3OCOC[C@H]3S2)SC1 C12H21NO2S2
C 2.3397 0.6310 4.0323
C 0.9547 0.0564 3.7582
C 0.8481 -0.6516 2.4111
C 1.1346 0.2597 1.2312
N 0.9299 -0.4498 -0.0066
C 1.0399 0.3437 -1.2243
C 1.0356 -0.5778 -2.4342
C -0.1710 -1.5213 -2.4678
C -1.4592 -0.8662 -1.9961
O -2.5384 -1.5311 -2.6511
C -3.7689 -0.9869 -2.2682
O -3.8961 0.3567 -2.6416
C -2.9168 1.1358 -1.9768
C -1.5244 0.6205 -2.3196
S -0.3094 1.5656 -1.3563
S 2.8457 0.9327 1.3260
C 2.7506 1.6512 2.9837
H 3.0773 -0.1739 4.0547
H 2.3471 1.1105 5.0140
H 0.6848 -0.6421 4.5510
H 0.2197 0.8666 3.7920
H 1.5429 -1.4956 2.3766
H -0.1606 -1.0490 2.2781
H 0.4494 1.1105 1.2440
H 1.5780 -1.2300 -0.0603
H 1.9405 0.9647 -1.2336
H 1.9586 -1.1625 -2.4361
H 1.0576 0.0456 -3.3278
H 0.0141 -2.4050 -1.8586
H -0.3321 -1.8621 -3.4908
H -1.5709 -0.9810 -0.9115
H -3.8853 -1.0731 -1.1778
H -4.5425 -1.5411 -2.7886
H -3.0561 2.1657 -2.2971
H -3.0644 1.0784 -0.8913
H -1.3443 0.7632 -3.3867
H 3.7421 2.0536 3.1855
H 2.0495 2.4881 2.9646

**C1CC[C@H](N[C@@H]2CC[C@H]3OCOC[C@H]3S2)SC1, C12H21NO2S2**

Rotational constants (GHz): 0.739, 0.236, 0.221

38
C1CC[C@H](N[C@@H]2CC[C@H]3OCOC[C@H]3S2)SC1 C12H21NO2S2
C 0.7221 0.1173 4.2586
C 2.0516 0.0196 3.5167
C 2.1300 -1.1969 2.5969
C 1.0439 -1.2177 1.5262
N 1.1852 -0.0452 0.6770
C 0.4079 -0.0516 -0.5419
C 1.0977 -0.7490 -1.7165
C 0.6131 -0.3196 -3.1113
C -0.8102 0.1915 -3.1105
O -1.6191 -0.7936 -2.4778
C -2.9492 -0.3715 -2.3471
O -3.0653 0.7708 -1.5548
C -2.4131 1.8593 -2.1815
C -0.9386 1.5556 -2.4226
S 0.0628 1.7020 -0.9072
S -0.6091 -1.2797 2.2786
C -0.4620 0.1998 3.3072
H 0.7287 1.0053 4.8948
H 0.5969 -0.7510 4.9099
H 2.1986 0.9285 2.9303
H 2.8691 -0.0316 4.2374
H 3.1064 -1.2221 2.1023
H 2.0416 -2.1122 3.1833
H 1.1060 -2.1606 0.9683
H 2.1639 0.1220 0.4755
H -0.5450 -0.5244 -0.3215
H 2.1697 -0.5498 -1.6469
H 0.9580 -1.8246 -1.5940
H 0.6957 -1.1564 -3.8042
H 1.2436 0.4845 -3.4939
H -1.1652 0.3194 -4.1428
H -3.4889 -1.1707 -1.8504
H -3.3689 -0.1718 -3.3452
H -2.8978 2.0644 -3.1469
H -2.5371 2.7210 -1.5316
H -0.5426 2.3039 -3.1129
H -1.4038 0.2705 3.8494
H -0.3765 1.0648 2.6492